# Conformers of CC(=O)NCC(=O)SCCO (computed, isolated molecules, atoms numbered as in the SMILES, hydrogens last, from a machine-learned potential, ±0.4 kJ/mol)

conformer	shape	energy above the lowest (kJ/mol)
1	C1-C2-N4-C5 180°; C2-N4-C5-C6 176°; N4-C5-C6-O7 5°; C5-C6-S8-C9 -179°; C6-S8-C9-C10 -81°	0.00
2	C1-C2-N4-C5 180°; C2-N4-C5-C6 173°; N4-C5-C6-O7 6°; C5-C6-S8-C9 -178°; C6-S8-C9-C10 -84°	4.51
3	C1-C2-N4-C5 -178°; C2-N4-C5-C6 180°; N4-C5-C6-O7 -2°; C5-C6-S8-C9 180°; C6-S8-C9-C10 81°	4.63
4	C1-C2-N4-C5 178°; C2-N4-C5-C6 -173°; N4-C5-C6-O7 0°; C5-C6-S8-C9 178°; C6-S8-C9-C10 -116°	4.95
5	C1-C2-N4-C5 171°; C2-N4-C5-C6 -70°; N4-C5-C6-O7 -24°; C5-C6-S8-C9 170°; C6-S8-C9-C10 73°; hydrogen bond O11-H···O7 1.90 Å	5.04